## Bonds broken and formed, calculated (isolated molecules, 298.15 K, bond dissociation enthalpies in kJ/mol, ±2 kJ/mol)

CN(C)c1nccc([N+](=O)[O-])n1 + methane (C) → Cc1cc([N+](=O)[O-])nc(N(C)C)n1 + hydrogen ([H][H]); broken C-H in CN(C)c1nccc([N+](=O)[O-])n1 447.4, C-H in methane (C) 438.0; formed C-C in Cc1cc([N+](=O)[O-])nc(N(C)C)n1 422.0, H-H in hydrogen ([H][H]) 435.4; ΔH 885.4 - 857.4 = 28.0 kJ/mol